**Computed bond dissociation enthalpies of CN(C)C1SCCCC1Nc1c(CC(F)F)cccc1C(F)(F)F (gas phase, 298.15 K, some bonds left out, from a machine-learned potential, ±3 kJ/mol)**

| bond | radicals formed | bond dissociation enthalpy (kJ/mol) |
| --- | --- | --- |
| C-N | CN(C)C1[CH]CCCS1 + [NH]c1c(CC(F)F)cccc1C(F)(F)F | 287 |
| C-N | C[N]C + FC(F)Cc1cccc(C(F)(F)F)c1NC1[CH]SCCC1 | 309 |
| C-N | methyl radical, [CH3] + C[N]C1SCCCC1Nc1c(CC(F)F)cccc1C(F)(F)F | 318 |
| C-C | [CH2]c1cccc(C(F)(F)F)c1NC1CCCSC1N(C)C + F[CH]F | 342 |
| C-H | CN(C)C1SCCCC1Nc1c([CH]C(F)F)cccc1C(F)(F)F + hydrogen atom, [H] | 372 |
| C-H | CN(C)C1SCCC[C]1Nc1c(CC(F)F)cccc1C(F)(F)F + hydrogen atom, [H] | 372 |
| C-H | CN(C)[C]1SCCCC1Nc1c(CC(F)F)cccc1C(F)(F)F + hydrogen atom, [H] | 379 |
| C-H | [CH2]N(C)C1SCCCC1Nc1c(CC(F)F)cccc1C(F)(F)F + hydrogen atom, [H] | 391 |
| C-H | CN(C)C1S[CH]CCC1Nc1c(CC(F)F)cccc1C(F)(F)F + hydrogen atom, [H] | 392 |
| N-H | CN(C)C1SCCCC1[N]c1c(CC(F)F)cccc1C(F)(F)F + hydrogen atom, [H] | 395 |
| C-N | CN(C)C1SCCCC1[NH] + FC(F)Cc1[c]c(C(F)(F)F)ccc1 | 405 |
| C-H | CN(C)C1SC[CH]CC1Nc1c(CC(F)F)cccc1C(F)(F)F + hydrogen atom, [H] | 408 |
| C-C | CN(C)C1SCCCC1Nc1[c]cccc1C(F)(F)F + [CH2]C(F)F | 418 |
| C-H | CN(C)C1SCCCC1Nc1c(C[C](F)F)cccc1C(F)(F)F + hydrogen atom, [H] | 419 |
| C-C | CN(C)C1SCCCC1Nc1[c]cccc1CC(F)F + F[C](F)F | 429 |
| C-H | CN(C)C1SCCCC1Nc1c(C(F)(F)F)[c]ccc1CC(F)F + hydrogen atom, [H] | 461 |
| C-H | CN(C)C1SCCCC1Nc1c(CC(F)F)[c]ccc1C(F)(F)F + hydrogen atom, [H] | 466 |
| C-H | CN(C)C1SCCCC1Nc1c(CC(F)F)c[c]cc1C(F)(F)F + hydrogen atom, [H] | 477 |
| C-F | CN(C)C1SCCCC1Nc1c(CC(F)F)cccc1[C](F)F + fluorine atom, [F] | 501 |
| C-F | CN(C)C1SCCCC1Nc1c(C[CH]F)cccc1C(F)(F)F + fluorine atom, [F] | 508 |